Computed tautomers (gas phase, 298.15 K, machine-learned potential, ±0.03 eV)

tautomer A: tautomer B; ΔH (A to B) (eV); ΔG (A to B) (eV)
CCc1cccc(OC=C(N)O)c1: CCc1cccc(OCC(N)=O)c1; -1.043; -1.035
CCc1cccc(OCC(=N)O)c1: CCc1cccc(OCC(N)=O)c1; -0.536; -0.538
CCc1cccc(OC=CO)c1: CCc1cccc(OCC=O)c1; -0.213; -0.220
CCc1cccc(OC=[N+]([O-])O)c1: CCc1cccc(OC[N+](=O)[O-])c1; -0.675; -0.651
CN(C)COc1cccc(C(=N)O)c1: CN(C)COc1cccc(C(N)=O)c1; -0.521; -0.532
CN(C)c1cccc(OC=C(O)O)c1: CN(C)c1cccc(OCC(=O)O)c1; -0.993; -0.979
CN(C)c1cccc(OCC(=N)O)c1: CN(C)c1cccc(OCC(N)=O)c1; -0.540; -0.540
CN(C)c1cccc(OC=C(N)O)c1: CN(C)c1cccc(OCC(N)=O)c1; -1.057; -1.047
CN(C)c1cccc(OC=CO)c1: CN(C)c1cccc(OCC=O)c1; -0.216; -0.217
COC(O)=COc1cccc(C#N)c1: COC(=O)COc1cccc(C#N)c1; -1.072; -1.080